**Computed heats of reaction (isolated molecules, 298.15 K, from a machine-learned potential, ±0.03 eV)**

| reaction | reaction enthalpy (eV) | Gibbs energy of reaction (eV) |
| --- | --- | --- |
| NCC=CCF + Br (hydrogen bromide) ⇌ NCCC(Br)CF | -0.812 | -0.334 |
| NCC=CCF + C=CC=C (1,3-butadiene) ⇌ NCC1CC=CCC1CF | -1.745 | -1.078 |
| CC(C)CC1CN1 + C (methane) ⇌ CC (ethane) + CCCC1CN1 | 0.175 | 0.130 |
| CC(C)CC1CN1 + ClCl (chlorine) ⇌ CC(C)(Cl)CC1CN1 + Cl (hydrogen chloride) | -1.485 | -1.435 |
| CSC1CCCCN1 + ClCl (chlorine) ⇌ ClCSC1CCCCN1 + Cl (hydrogen chloride) | -1.220 | -1.195 |
| CSC1CCCCN1 + OO (hydrogen peroxide) ⇌ CS(=O)C1CCCCN1 + O (water) | -2.274 | -2.206 |
| CPc1ccc(C)cc1 + ClCl (chlorine) ⇌ CPc1ccc(C)cc1Cl + Cl (hydrogen chloride) | -1.296 | -1.264 |
| CPc1ccc(C)cc1 + ClCl (chlorine) ⇌ CPc1ccc(C)c(Cl)c1 + Cl (hydrogen chloride) | -1.311 | -1.261 |